Computed reaction enthalpies from bond strengths (isolated molecules, 298.15 K, bond dissociation enthalpies in kcal/mol, ±0.5 kcal/mol)

O=C(O)c1cscc1O + [H][H] (hydrogen) → O=Cc1cscc1O + O (water)
Broken: C-O in O=C(O)c1cscc1O 111.4, H-H in [H][H] (hydrogen) 104.1
Formed: C-H in O=Cc1cscc1O 92.7, O-H in O (water) 118.6
ΔH = 215.5 - 211.3 = 4.2 kcal/mol

O=C(O)c1cscc1S + C (methane) → COC(=O)c1cscc1S + [H][H] (hydrogen)
Broken: O-H in O=C(O)c1cscc1S 111.0, C-H in C (methane) 104.7
Formed: O-C in COC(=O)c1cscc1S 89.2, H-H in [H][H] (hydrogen) 104.1
ΔH = 215.7 - 193.3 = 22.4 kcal/mol

O=Cc1cscc1F + N (ammonia) → Nc1cscc1C=O + F (hydrogen fluoride)
Broken: C-F in O=Cc1cscc1F 124.9, N-H in N (ammonia) 107.2
Formed: C-N in Nc1cscc1C=O 109.0, F-H in F (hydrogen fluoride) 136.3
ΔH = 232.1 - 245.3 = -13.2 kcal/mol